Computed conformers (gas phase, atoms numbered as in the SMILES, hydrogens last, machine-learned potential, ±0.4 kJ/mol):

**S[C@H]1CN1c1ccco1**

conformer	shape	energy above the lowest (kJ/mol)
1	H10-S1-C2-C3 -149°; C3-N4-C5-C6 35°	0.0
2	H10-S1-C2-C3 -150°; C3-N4-C5-C6 153°	0.9
3	H10-S1-C2-C3 94°; C3-N4-C5-C6 146°	3.6
4	H10-S1-C2-C3 -35°; C3-N4-C5-C6 34°	3.8
5	H10-S1-C2-C3 91°; C3-N4-C5-C6 -34°	12.7

**S[N@]1C[C@@H]1C1CCC1**

conformer	shape	energy above the lowest (kJ/mol)
1	H9-S1-N2-C3 -136°; C3-C4-C5-C6 98°	0.0
2	H9-S1-N2-C3 31°; C3-C4-C5-C6 -154°	1.5
3	H9-S1-N2-C3 -141°; C3-C4-C5-C6 96°	3.7
4	H9-S1-N2-C3 30°; C3-C4-C5-C6 107°	4.7
5	H9-S1-N2-C3 -142°; C3-C4-C5-C6 -7°	6.4